# Enthalpies of isomers (computed, isolated molecules, 298.15 K)

## C12H9ClS (±1 kJ/mol)

{"isomer": "Clc1cccc(/C=C/c2cccs2)c1", "delta_h_relative_to_the_lowest_isomer_listed_kj_per_mol": 0}
{"isomer": "Clc1cccc(/C=C\\c2cccs2)c1", "delta_h_relative_to_the_lowest_isomer_listed_kj_per_mol": 15}

## C9H15ClOS (±0.9 kJ/mol)

{"isomer": "S[C@H]1CCC[C@@H]2OCCC[C@]12Cl", "delta_h_relative_to_the_lowest_isomer_listed_kj_per_mol": 0}
{"isomer": "S[C@H]1CCC[C@H]2OCCC[C@]12Cl", "delta_h_relative_to_the_lowest_isomer_listed_kj_per_mol": 3}
{"isomer": "S[C@H]1CCC[C@@H]2OCCC[C@@]12Cl", "delta_h_relative_to_the_lowest_isomer_listed_kj_per_mol": 11}
{"isomer": "S[C@H]1CCC[C@H]2OCCC[C@@]12Cl", "delta_h_relative_to_the_lowest_isomer_listed_kj_per_mol": 20}

## C7H7F3OS (±2 kJ/mol)

{"isomer": "CCOc1cscc1C(F)(F)F", "delta_h_relative_to_the_lowest_isomer_listed_kj_per_mol": 0}
{"isomer": "FC(F)(F)O[C@@H]1C=C[C@@H](S)C=C1", "delta_h_relative_to_the_lowest_isomer_listed_kj_per_mol": 34}
{"isomer": "CC#CCC(=O)SCC(F)(F)F", "delta_h_relative_to_the_lowest_isomer_listed_kj_per_mol": 81}
{"isomer": "C=C/C=C(\\SC)C(=O)C(F)(F)F", "delta_h_relative_to_the_lowest_isomer_listed_kj_per_mol": 86}
{"isomer": "CC#CCSC(=O)CC(F)(F)F", "delta_h_relative_to_the_lowest_isomer_listed_kj_per_mol": 92}

## C10H15NO2 (±2 kJ/mol)

{"isomer": "COC[C@H](O)Cc1ccc(N)cc1", "delta_h_relative_to_the_lowest_isomer_listed_kj_per_mol": 0}
{"isomer": "C=C[C@H](C#N)OC(=O)CC(C)(C)C", "delta_h_relative_to_the_lowest_isomer_listed_kj_per_mol": 16}
{"isomer": "COc1ccc([C@H](CN)CO)cc1", "delta_h_relative_to_the_lowest_isomer_listed_kj_per_mol": 18}
{"isomer": "C=C[C@H](N/C=C/C(=C)C)OC(C)=O", "delta_h_relative_to_the_lowest_isomer_listed_kj_per_mol": 74}
{"isomer": "COC(=O)/C=C/C=C/C=C/N(C)C", "delta_h_relative_to_the_lowest_isomer_listed_kj_per_mol": 95}
{"isomer": "CC(C)c1c(CO)cccc1NO", "delta_h_relative_to_the_lowest_isomer_listed_kj_per_mol": 130}
{"isomer": "C=C[C@H](CCO)OC/C=C/CC#N", "delta_h_relative_to_the_lowest_isomer_listed_kj_per_mol": 158}
{"isomer": "C#CN1C[C@H]2[C@@H]1[C@H](CO)C[C@H]2OC", "delta_h_relative_to_the_lowest_isomer_listed_kj_per_mol": 302}